Proton affinities (calculated, isolated molecules, 298.15 K, ±2 kJ/mol)

O=C(F)C1CC1:

| ion formed | atom | proton affinity (kJ/mol) |
| --- | --- | --- |
| [OH+]=C(F)C1CC1 | O | 765.8 |

CC(=O)CN=CC(N)=O:

| ion formed | atom | proton affinity (kJ/mol) |
| --- | --- | --- |
| CC(=O)C[NH+]=CC(N)=O | N | 909.9 |
| CC(=O)CN=CC(N)=[OH+] | O | 889.5 |
| CC(=[OH+])CN=CC(N)=O | O | 866.7 |

C[Si](C)(C)C=CC(=O)CCc1ccccc1:

| ion formed | atom | proton affinity (kJ/mol) |
| --- | --- | --- |
| C[Si](C)(C)C=CC(=[OH+])CCc1ccccc1 | O | 878.9 |